Reaction energies, computed (gas phase, 298.15 K, ±1.8 to 5 kJ/mol):

reaction,heat of reaction (kJ/mol),Gibbs energy of reaction (kJ/mol)
OCC(Cl)CO -> C=C(Cl)CO + water (O),43.9,-3.5
OCC(Cl)CO -> O=CC(Cl)CO + hydrogen ([H][H]),83.4,47.0
C#Cn1nccc1C(=O)N(C)c1c(O)cc(N(C)C)c(N)c1NO + chlorine (ClCl) -> C#Cn1nccc1C(=O)N(C)c1c(O)cc(N(C)CCl)c(N)c1NO + hydrogen chloride (Cl),-137.9,-134.6
C#Cn1nccc1C(=O)N(C)c1c(O)cc(N(C)C)c(N)c1NO + methane (C) -> C#Cn1nccc1C + CN(C)c1cc(O)c(N(C)C=O)c(NO)c1N,12.0,-3.5
N#CCOC(=O)C(O)c1ccccc1 -> N#CCOC(=O)C(=O)c1ccccc1 + hydrogen ([H][H]),83.5,47.2
N#CCOC(=O)C(O)c1ccccc1 + chlorine (ClCl) -> N#CCOC(=O)C(O)c1cccc(Cl)c1 + hydrogen chloride (Cl),-121.9,-118.1
[O-][O+]=CC(F)F + chlorine (ClCl) -> [O-][O+]=CC(F)(F)Cl + hydrogen chloride (Cl),-106.1,-101.9
[O-][O+]=CC(F)F + methane (C) -> CC=[O+][O-] + FCF,-20.7,-27.1